**Conformers (calculated, isolated molecules, atoms numbered as in the SMILES, hydrogens last, ±0.4 kJ/mol)**

CS(=O)(=O)[C@H]1CNC[C@H]2[C@H](CC3CCCCC3)CN[C@@H](S)[C@H]21

conformer	shape	energy above the lowest (kJ/mol)
1	C1-S2-C5-C6 176°; C9-C10-C11-C12 57°; C10-C11-C12-C13 134°; N19-C20-S21-H51 -150°; S2 on C5 equatorial; C10 on C9 equatorial; C20 on C22 axial; C8 on C9 axial; C11 on C10 axial; S21 on C20 axial; C5 on C22 equatorial; C11 on C12 equatorial	0.0
2	C1-S2-C5-C6 65°; C9-C10-C11-C12 54°; C10-C11-C12-C13 53°; N19-C20-S21-H51 42°; S2 on C5 equatorial; C10 on C9 equatorial; C20 on C22 axial; C8 on C9 axial; C11 on C10 axial; S21 on C20 axial; C5 on C22 equatorial; C11 on C12 equatorial	0.4
3	C1-S2-C5-C6 -49°; C9-C10-C11-C12 99°; C10-C11-C12-C13 176°; N19-C20-S21-H51 62°; S2 on C5 equatorial; C10 on C9 equatorial; C20 on C22 axial; C8 on C9 axial; C11 on C10 axial; S21 on C20 axial; C5 on C22 equatorial; C11 on C12 equatorial	5.8
4	C1-S2-C5-C6 54°; C9-C10-C11-C12 -180°; C10-C11-C12-C13 -180°; N19-C20-S21-H51 -129°	23.4
5	C1-S2-C5-C6 -76°; C9-C10-C11-C12 173°; C10-C11-C12-C13 -42°; N19-C20-S21-H51 57°	31.4

CS(=O)(=O)[C@H]1CNC[C@H]2[C@H](CC3CCCCC3)CN[C@@H](S)[C@@H]21

conformer	shape	energy above the lowest (kJ/mol)
1	C1-S2-C5-C6 117°; C9-C10-C11-C12 -177°; C10-C11-C12-C13 -57°; N19-C20-S21-H51 93°	0.0
2	C1-S2-C5-C6 -70°; C9-C10-C11-C12 -80°; C10-C11-C12-C13 -173°; N19-C20-S21-H51 -133°	1.4
3	C1-S2-C5-C6 -75°; C9-C10-C11-C12 -178°; C10-C11-C12-C13 179°; N19-C20-S21-H51 77°	9.4
4	C1-S2-C5-C6 54°; C9-C10-C11-C12 -68°; C10-C11-C12-C13 -67°; N19-C20-S21-H51 -155°	12.7
5	C1-S2-C5-C6 -68°; C9-C10-C11-C12 -179°; C10-C11-C12-C13 103°; N19-C20-S21-H51 -148°; S2 on C5 equatorial; C10 on C9 equatorial; C20 on C22 equatorial; C8 on C9 equatorial; C11 on C10 equatorial; S21 on C20 equatorial; C5 on C22 equatorial; C11 on C12 axial	18.0

CS[C@H]1CCCC[C@H]1NS(=O)(=O)[C@@H]1CCCCNC1

conformer	shape	energy above the lowest (kJ/mol)
1	C1-S2-C3-C4 126°; C7-C8-N9-S10 -156°; C8-N9-S10-O11 -2°; N9-S10-C13-C14 64°; S2 on C3 axial; N9 on C8 equatorial	0.0
2	C1-S2-C3-C4 123°; C7-C8-N9-S10 -157°; C8-N9-S10-O11 3°; N9-S10-C13-C14 -54°; S2 on C3 axial; N9 on C8 equatorial	5.1
3	C1-S2-C3-C4 174°; C7-C8-N9-S10 -120°; C8-N9-S10-O11 136°; N9-S10-C13-C14 -57°; S2 on C3 equatorial; N9 on C8 axial	8.5
4	C1-S2-C3-C4 119°; C7-C8-N9-S10 -154°; C8-N9-S10-O11 59°; N9-S10-C13-C14 71°; S2 on C3 axial; N9 on C8 equatorial; hydrogen bond N9-H···N18 2.03 Å	11.5

CS[C@H]1CCCC[C@@H]1NS(=O)(=O)[C@H]1CCCCNC1

conformer	shape	energy above the lowest (kJ/mol)
1	C1-S2-C3-C4 76°; C7-C8-N9-S10 76°; C8-N9-S10-O11 -56°; N9-S10-C13-C14 50°; S2 on C3 equatorial; N9 on C8 equatorial	0.0
2	C1-S2-C3-C4 56°; C7-C8-N9-S10 89°; C8-N9-S10-O11 -11°; N9-S10-C13-C14 56°; S2 on C3 equatorial; N9 on C8 equatorial	1.4
3	C1-S2-C3-C4 -55°; C7-C8-N9-S10 65°; C8-N9-S10-O11 176°; N9-S10-C13-C14 -76°; S2 on C3 equatorial; N9 on C8 equatorial	8.5
4	C1-S2-C3-C4 83°; C7-C8-N9-S10 155°; C8-N9-S10-O11 156°; N9-S10-C13-C14 159°; S2 on C3 axial; N9 on C8 axial	10.7
5	C1-S2-C3-C4 84°; C7-C8-N9-S10 -50°; C8-N9-S10-O11 104°; N9-S10-C13-C14 -60°; S2 on C3 equatorial; N9 on C8 equatorial	13.9